**Acidities, calculated (isolated molecules, 298.15 K, from a machine-learned potential, ±2 kJ/mol)**

C=CCNCN:

ion formed: atom | deprotonation enthalpy (kJ/mol)
- C=CC[N-]CN: N | 1602
- C=CCNC[NH-]: N | 1630

C=CCNCN(C)C:

- C=CC[N-]CN(C)C: N | 1600

C=CCNCOC(C)=O:

- C=CCNCOC([CH2-])=O: C | 1534

C=CCNCc1ccccc1:

- C=CC[N-]Cc1ccccc1: N | 1600

CC(=O)CNCC#N:

- CC(=O)[CH-]NCC#N: C | 1479
- [CH2-]C(=O)CNCC#N: C | 1484
- CC(=O)C[N-]CC#N: N | 1532
- CC(=O)CN[CH-]C#N: C | 1545

CC(=O)CNCC(C)=O:

- [CH2-]C(=O)CNCC(C)=O: C | 1494
- CC(=O)[CH-]NCC(C)=O: C | 1499
- CC(=O)C[N-]CC(C)=O: N | 1550

CC(=O)CNCC(F)(F)F:

- CC(=O)[CH-]NCC(F)(F)F: C | 1489
- [CH2-]C(=O)CNCC(F)(F)F: C | 1489
- CC(=O)C[N-]CC(F)(F)F: N | 1543